## Calculated molecules in contact (isolated molecules, best geometry found, against the relaxed molecules far apart, from a machine-learned potential, ±0.004 eV)

{"pair": "O=C[C@@H]1CCO1 with Oc1ccccc1", "energy_gained_on_contact_ev": 0.407, "closest_contact": "O···H 1.92 Å"}

25
O=C[C@@H]1CCO1 and Oc1ccccc1, energy gained on contact 0.407 eV
O -2.3946 0.0907 1.6768
C -2.4641 -0.7833 0.8402
C -1.2837 -1.5542 0.3258
C -0.7246 -1.0541 -1.0244
C -0.9779 -2.4926 -1.4886
O -1.6839 -2.8023 -0.2622
H -3.4271 -1.0455 0.3711
H -0.5354 -1.6763 1.1100
H -1.3608 -0.3178 -1.5105
H 0.2995 -0.6970 -1.0077
H -0.0798 -3.1019 -1.5848
H -1.6141 -2.6273 -2.3608
O 0.2993 0.4282 2.4704
C 0.8319 0.9651 1.3419
C 0.1250 1.8586 0.5386
C 0.7119 2.3575 -0.6195
C 2.0011 1.9811 -0.9790
C 2.7059 1.1014 -0.1615
C 2.1280 0.5914 0.9940
H -0.6665 0.4899 2.4152
H -0.8751 2.1564 0.8233
H 0.1571 3.0487 -1.2387
H 2.4544 2.3738 -1.8771
H 3.7121 0.8073 -0.4257
H 2.6615 -0.0976 1.6332